## Calculated electron affinities of radicals (gas phase, 298.15 K, ±0.02 eV)

radical: anion; electron affinity (eV)
[NH]C1C=CC=CC=C1: [NH-]C1C=CC=CC=C1; 1.442
O=C[C]1C=CC=CC=C1: O=C[C-]1C=CC=CC=C1; 1.604